**Computed isomers (gas phase, 298.15 K)**

C14H16N8SSi (±0.3 kcal/mol)

isomer                                            enthalpy above the lowest of these (kcal/mol)
C[Si](C)(C)c1[nH]c(/N=N\c2cnccn2)nc1/N=N\c1ccsc1  19.9
C[Si](C)(C)c1[nH]c(/N=N/c2cnccn2)nc1/N=N/c1ccsc1  0.0
C[Si](C)(C)c1[nH]c(/N=N\c2cnccn2)nc1/N=N/c1ccsc1  9.3
C[Si](C)(C)c1[nH]c(/N=N/c2cnccn2)nc1/N=N\c1ccsc1  11.8

C8H14O3 (±0.2 kcal/mol)

isomer                          enthalpy above the lowest of these (kcal/mol)
CC(C)CC(=O)[C@@H](O)[C@@H]1CO1  0.0
CC(C)CC(=O)[C@@H](O)[C@H]1CO1   0.3

C9H12FN3O4S2 (±0.3 kcal/mol)

isomer                                                     enthalpy above the lowest of these (kcal/mol)
C[C@@H](C[N+](=O)[O-])[C@@H](F)S(=O)(=O)[C@@H]1CCc2snnc21  2.9
C[C@@H](C[N+](=O)[O-])[C@@H](F)S(=O)(=O)[C@H]1CCc2snnc21   0.4
C[C@@H](C[N+](=O)[O-])[C@H](F)S(=O)(=O)[C@@H]1CCc2snnc21   0.0
C[C@@H](C[N+](=O)[O-])[C@H](F)S(=O)(=O)[C@H]1CCc2snnc21    2.0

C8H11NS (±0.5 kcal/mol)

isomer            enthalpy above the lowest of these (kcal/mol)
CC(C)c1cc(S)ccn1  0.0
CCc1cc(SC)ccn1    2.4
CCc1ccnc(SC)c1    1.4
CC(C)c1ccc(S)cn1  1.4
CCc1ccc(SC)nc1    2.3

C11H10OS (±0.2 kcal/mol)

isomer                  enthalpy above the lowest of these (kcal/mol)
C(=C/c1cccs1)/Cc1ccco1  1.5
C(=C\c1cccs1)/Cc1ccco1  0.0

C10H15NOS (±0.2 kcal/mol)

isomer                           enthalpy above the lowest of these (kcal/mol)
CN(C)[C@@H](c1ccccc1)[S@](C)=O   0.0
CN(C)[C@@H](c1ccccc1)[S@@](C)=O  0.3

C8H12O5 (±0.2 kcal/mol)

isomer                         enthalpy above the lowest of these (kcal/mol)
COCC(=O)/C=C/[C@@H](O)C(=O)OC  0.0
COCC(=O)/C=C\[C@@H](O)C(=O)OC  2.4

C14H14N4O3S2 (±0.3 kcal/mol)

isomer                                              enthalpy above the lowest of these (kcal/mol)
C[C@@H](/C=N/O)c1csc(NS(=O)(=O)c2cnc3c[nH]cc3c2)c1  0.0
C[C@@H](/C=N\O)c1csc(NS(=O)(=O)c2cnc3c[nH]cc3c2)c1  1.6